Relaxed molecules, calculated positions (Å). Atoms in the order of the SMILES, hydrogens last

## C=CCCC(=O)OO[N+](=O)[O-]

{"atoms": ["C", "C", "C", "C", "C", "O", "O", "O", "N", "O", "O", "H", "H", "H", "H", "H", "H", "H"],
 "positions": [[2.257, -0.129, -0.534], [1.564, -1.059, 0.12], [0.385, -1.782, -0.456], [-0.92, -1.339, 0.207], [-1.242, 0.08, -0.165], [-1.148, 0.598, -1.231], [-1.695, 0.746, 0.971], [-2.138, 2.039, 0.638], [-0.955, 2.945, 0.557], [0.106, 2.466, 0.786], [-1.317, 4.04, 0.271], [2.004, 0.142, -1.551], [3.084, 0.387, -0.07], [1.83, -1.301, 1.144], [0.492, -2.858, -0.309], [0.321, -1.596, -1.527], [-1.756, -1.948, -0.142], [-0.872, -1.431, 1.292]]}

## FCOCOCOc1ccccc1

{"atoms": ["F", "C", "O", "C", "O", "C", "O", "C", "C", "C", "C", "C", "C", "H", "H", "H", "H", "H", "H", "H", "H", "H", "H", "H"],
 "positions": [[-1.787, 3.222, 0.696], [-1.362, 2.148, -0.064], [-2.393, 1.251, -0.239], [-2.713, 0.517, 0.917], [-1.677, -0.326, 1.346], [-1.46, -1.455, 0.544], [-0.75, -1.189, -0.633], [0.577, -0.873, -0.52], [1.26, -0.741, -1.729], [2.608, -0.424, -1.728], [3.288, -0.236, -0.527], [2.599, -0.362, 0.67], [1.24, -0.675, 0.687], [-0.516, 1.703, 0.458], [-1.09, 2.517, -1.048], [-2.914, 1.183, 1.753], [-3.597, -0.061, 0.652], [-0.916, -2.166, 1.165], [-2.409, -1.874, 0.211], [0.715, -0.895, -2.65], [3.131, -0.326, -2.669], [4.34, 0.011, -0.527], [3.112, -0.21, 1.609], [0.716, -0.734, 1.628]]}

## O=C[C@H]1CC[C@H](c2ccc(Cl)cc2)CC1

C6 [C@H]: H22, C7, C14 anticlockwise seen from C5

{"atoms": ["O", "C", "C", "C", "C", "C", "C", "C", "C", "C", "Cl", "C", "C", "C", "C", "H", "H", "H", "H", "H", "H", "H", "H", "H", "H", "H", "H", "H", "H", "H"],
 "positions": [[-1.431, 1.453, -4.516], [-2.057, 1.155, -3.528], [-1.479, 0.476, -2.316], [0.006, 0.186, -2.454], [0.55, -0.484, -1.197], [0.278, 0.361, 0.05], [0.844, -0.268, 1.298], [1.826, 0.385, 2.04], [2.364, -0.182, 3.19], [1.907, -1.423, 3.606], [2.564, -2.143, 5.038], [0.928, -2.099, 2.89], [0.404, -1.517, 1.742], [-1.222, 0.642, 0.181], [-1.767, 1.32, -1.07], [-3.136, 1.393, -3.46], [-2.03, -0.469, -2.207], [0.531, 1.128, -2.629], [0.187, -0.434, -3.332], [1.622, -0.66, -1.294], [0.08, -1.464, -1.072], [0.783, 1.324, -0.087], [2.183, 1.353, 1.713], [3.126, 0.331, 3.759], [0.586, -3.065, 3.228], [-0.356, -2.051, 1.189], [-1.407, 1.261, 1.06], [-1.751, -0.302, 0.34], [-1.292, 2.297, -1.189], [-2.841, 1.495, -0.971]]}

## CS/C(O)=C/C(=O)Cc1ccc(N)cc1

C3=C5 E: S2 and C6 on opposite sides

{"atoms": ["C", "S", "C", "O", "C", "C", "O", "C", "C", "C", "C", "C", "N", "C", "C", "H", "H", "H", "H", "H", "H", "H", "H", "H", "H", "H", "H", "H"],
 "positions": [[-0.411, -4.845, 2.207], [0.666, -3.915, 1.104], [0.393, -2.292, 1.675], [-0.451, -2.149, 2.674], [1.036, -1.226, 1.099], [0.775, 0.088, 1.596], [-0.011, 0.296, 2.544], [1.432, 1.264, 0.914], [0.642, 1.647, -0.314], [-0.666, 2.119, -0.192], [-1.415, 2.447, -1.311], [-0.877, 2.308, -2.593], [-1.614, 2.694, -3.717], [0.429, 1.838, -2.721], [1.172, 1.51, -1.593], [-0.299, -5.884, 1.911], [-1.443, -4.533, 2.084], [-0.102, -4.717, 3.239], [-0.466, -1.147, 2.845], [1.713, -1.381, 0.275], [2.451, 1.004, 0.628], [1.464, 2.085, 1.629], [-1.103, 2.22, 0.793], [-2.426, 2.816, -1.194], [-2.611, 2.634, -3.594], [-1.326, 2.245, -4.57], [0.865, 1.729, -3.706], [2.183, 1.143, -1.715]]}

## C=C(C)/C=C\C=C=O

C4=C5 Z: C2 and C6 on the same side

{"atoms": ["C", "C", "C", "C", "C", "C", "C", "O", "H", "H", "H", "H", "H", "H", "H", "H"],
 "positions": [[0.633, -2.285, 1.019], [0.172, -1.115, 0.548], [-1.244, -0.699, 0.824], [1.076, -0.273, -0.232], [0.883, 0.926, -0.818], [-0.308, 1.762, -0.849], [-0.301, 2.918, -1.492], [-0.296, 3.933, -2.055], [0.003, -2.942, 1.601], [1.65, -2.602, 0.832], [-1.278, 0.24, 1.379], [-1.75, -1.458, 1.416], [-1.805, -0.563, -0.101], [2.068, -0.69, -0.356], [1.734, 1.34, -1.345], [-1.238, 1.508, -0.372]]}

## CC(C)(C)C(=O)/C=C\[C@@H](O)S

C9 [C@@H]: H23, O10, S11 clockwise seen from C8
C7=C8 Z: C5 and C9 on the same side

{"atoms": ["C", "C", "C", "C", "C", "O", "C", "C", "C", "O", "S", "H", "H", "H", "H", "H", "H", "H", "H", "H", "H", "H", "H", "H", "H"],
 "positions": [[0.012, -0.112, 2.338], [-0.587, 0.64, 1.146], [-2.101, 0.719, 1.297], [-0.008, 2.058, 1.075], [-0.241, -0.098, -0.143], [-1.125, -0.442, -0.918], [1.19, -0.329, -0.427], [1.721, -1.016, -1.454], [1.06, -1.804, -2.548], [-0.067, -2.528, -2.202], [0.844, -0.66, -3.975], [-0.269, 0.398, 3.26], [1.1, -0.153, 2.297], [-0.366, -1.133, 2.387], [-2.552, 1.243, 0.457], [-2.543, -0.276, 1.343], [-2.346, 1.251, 2.215], [-0.279, 2.6, 1.98], [1.078, 2.058, 0.998], [-0.413, 2.601, 0.221], [1.888, 0.153, 0.243], [2.802, -0.996, -1.535], [1.784, -2.524, -2.929], [-0.701, -1.892, -1.832], [0.124, 0.242, -3.296]]}